# Calculated conformers (isolated molecules, atoms numbered as in the SMILES, hydrogens last, from a machine-learned potential, ±0.1 kcal/mol)

## CC(C)COc1csc(CN)c1C(N)=O

| conformer | shape | relative energy (kcal/mol) |
| --- | --- | --- |
| 1 | C1-C2-C4-O5 176°; C2-C4-O5-C6 177°; C4-O5-C6-C7 2°; S8-C9-C10-N11 -107°; C9-C10-N11-H28 53°; hydrogen bond N11-H···O15 2.20 Å | 0.00 |
| 2 | C1-C2-C4-O5 174°; C2-C4-O5-C6 179°; C4-O5-C6-C7 0°; S8-C9-C10-N11 107°; C9-C10-N11-H28 -52°; hydrogen bond N11-H···O15 2.20 Å | 0.05 |
| 3 | C1-C2-C4-O5 63°; C2-C4-O5-C6 -178°; C4-O5-C6-C7 -1°; S8-C9-C10-N11 105°; C9-C10-N11-H28 74°; hydrogen bond N11-H···O15 2.20 Å | 0.91 |
| 4 | C1-C2-C4-O5 62°; C2-C4-O5-C6 -179°; C4-O5-C6-C7 -1°; S8-C9-C10-N11 -2°; C9-C10-N11-H28 -60° | 1.60 |
| 5 | C1-C2-C4-O5 59°; C2-C4-O5-C6 78°; C4-O5-C6-C7 5°; S8-C9-C10-N11 -105°; C9-C10-N11-H28 -74°; hydrogen bond N11-H···O15 2.19 Å | 1.78 |

## CN(C)CC(=O)/N=C\[N+](=O)[O-]

| conformer | shape | relative energy (kcal/mol) |
| --- | --- | --- |
| 1 | C1-N2-C4-C5 -149°; N2-C4-C5-O6 176°; C4-C5-N7-C8 73°; N7-C8-N9-O10 10° | 0.00 |
| 2 | C1-N2-C4-C5 63°; N2-C4-C5-O6 9°; C4-C5-N7-C8 99°; N7-C8-N9-O10 -14° | 1.04 |
| 3 | C1-N2-C4-C5 -70°; N2-C4-C5-O6 -8°; C4-C5-N7-C8 -101°; N7-C8-N9-O10 13° | 1.63 |

## COC(CCN)(OC)SC

| conformer | shape | relative energy (kcal/mol) |
| --- | --- | --- |
| 1 | C1-O2-C3-C4 177°; O2-C3-C4-C5 -177°; C3-C4-C5-N6 169°; C4-C5-N6-H18 65°; O2-C3-O7-C8 62° | 0.00 |
| 2 | C1-O2-C3-C4 -52°; O2-C3-C4-C5 -58°; C3-C4-C5-N6 -84°; C4-C5-N6-H18 62°; O2-C3-O7-C8 -50°; hydrogen bond N6-H···O7 2.23 Å | 0.67 |
| 3 | C1-O2-C3-C4 55°; O2-C3-C4-C5 55°; C3-C4-C5-N6 -176°; C4-C5-N6-H18 176°; O2-C3-O7-C8 50° | 1.05 |
| 4 | C1-O2-C3-C4 -61°; O2-C3-C4-C5 -48°; C3-C4-C5-N6 174°; C4-C5-N6-H18 65°; O2-C3-O7-C8 62° | 1.26 |
| 5 | C1-O2-C3-C4 -58°; O2-C3-C4-C5 177°; C3-C4-C5-N6 -82°; C4-C5-N6-H18 64°; O2-C3-O7-C8 51°; hydrogen bond N6-H···O7 2.22 Å | 1.36 |

## CC(C)(C)[C@@H]1CC[C@@H]2CC[C@@H](OC(F)(F)F)N[C@@H]2C1

| conformer | shape | relative energy (kcal/mol) |
| --- | --- | --- |
| 1 | C1-C2-C5-C6 -174°; C10-C11-O12-C13 -140°; C11-O12-C13-F14 -54°; C2 on C5 equatorial; C9 on C8 axial; N17 on C18 equatorial; C7 on C8 equatorial; O12 on C11 equatorial; C19 on C18 axial | 0.00 |
| 2 | C1-C2-C5-C6 72°; C10-C11-O12-C13 -149°; C11-O12-C13-F14 -55° | 1.71 |
| 3 | C1-C2-C5-C6 -176°; C10-C11-O12-C13 83°; C11-O12-C13-F14 -165°; C2 on C5 equatorial; C9 on C8 axial; N17 on C18 equatorial; C7 on C8 equatorial; O12 on C11 equatorial; C19 on C18 axial | 2.88 |
| 4 | C1-C2-C5-C6 -176°; C10-C11-O12-C13 40°; C11-O12-C13-F14 47°; C2 on C5 equatorial; C9 on C8 axial; N17 on C18 equatorial; C7 on C8 equatorial; O12 on C11 equatorial; C19 on C18 axial | 3.14 |